Conformers of N[C@](O)(c1ccnc([N+](=O)[O-])c1F)[C@@H]1C[C@H]2NCS[C@@]2(CO)C1 (calculated, isolated molecules, atoms numbered as in the SMILES, hydrogens last, ±0.1 kcal/mol)

conformer: shape, relative energy (kcal/mol)
1: H24-N1-C2-O3 71°; N1-C2-O3-H26 35°; N1-C2-C4-C5 126°; N7-C8-N9-O10 53°; N1-C2-C14-C15 -60°, 0.00
2: H24-N1-C2-O3 171°; N1-C2-O3-H26 -34°; N1-C2-C4-C5 127°; N7-C8-N9-O10 52°; N1-C2-C14-C15 -58°, 0.48
3: H24-N1-C2-O3 -59°; N1-C2-O3-H26 175°; N1-C2-C4-C5 -14°; N7-C8-N9-O10 53°; N1-C2-C14-C15 63°, 0.90
4: H24-N1-C2-O3 -67°; N1-C2-O3-H26 -176°; N1-C2-C4-C5 -25°; N7-C8-N9-O10 122°; N1-C2-C14-C15 178°, 1.53